**Bonds broken and formed, calculated (isolated molecules, 298.15 K, bond dissociation enthalpies in kJ/mol, ±2 kJ/mol)**

COC=CC#N + hydrogen peroxide, OO → N#CC=COCO + water, O: ΔH -286.3 kJ/mol
  broken: C-H in COC=CC#N 416.7, O-O in hydrogen peroxide, OO 209.5
  formed: C-O in N#CC=COCO 416.1, H-O in water, O 496.4

CC(=O)CC1=NOCC1 + hydrogen peroxide, OO → OCC1=NOCC1 + acetic acid, CC(=O)O: ΔH -289.9 kJ/mol
  broken: C-C in CC(=O)CC1=NOCC1 290.5, O-O in hydrogen peroxide, OO 209.5
  formed: C-O in OCC1=NOCC1 332.4, C-O in acetic acid, CC(=O)O 457.5

OCCC(S)=NO + chloromethane, CCl → CC(O)CC(S)=NO + hydrogen chloride, Cl: ΔH -46.5 kJ/mol
  broken: C-H in OCCC(S)=NO 395.6, C-Cl in chloromethane, CCl 349.7
  formed: C-C in CC(O)CC(S)=NO 360.7, H-Cl in hydrogen chloride, Cl 431.1

NCSSCB(O)O + chloromethane, CCl → methane, C + NC(Cl)SSCB(O)O: ΔH -22.5 kJ/mol
  broken: H-C in NCSSCB(O)O 374.8, C-Cl in chloromethane, CCl 349.7
  formed: H-C in methane, C 438.0, C-Cl in NC(Cl)SSCB(O)O 309.0